**Calculated bond dissociation enthalpy by substituent (isolated molecules, 298.15 K, ±0.5 kcal/mol)**

substituent: molecule, product, bond dissociation enthalpy (kcal/mol)
- H: C=C(C)c1ccccc1, C=C(C)c1[c]cccc1 + [H], 111.3
- isopropyl: C=C(C)c1cccc(C(C)C)c1, C=C(C)c1[c]ccc(C(C)C)c1 + [H], 111.9
- ethynyl: C#Cc1cccc(C(=C)C)c1, C#Cc1cc[c]c(C(=C)C)c1 + [H], 112.0
- methyl: C=C(C)c1cccc(C)c1, C=C(C)c1[c]ccc(C)c1 + [H], 112.0
- trifluoromethyl: C=C(C)c1cccc(C(F)(F)F)c1, C=C(C)c1[c]ccc(C(F)(F)F)c1 + [H], 112.1
- amino: C=C(C)c1cccc(N)c1, C=C(C)c1[c]ccc(N)c1 + [H], 112.8

- cyanomethyl: C=CNC(C=C)CC#N, C=C[N]C(C=C)CC#N + [H], 85.4
- vinyl: C=CNC(C=C)C=C, C=C[N]C(C=C)C=C + [H], 85.6
- difluoromethyl: C=CNC(C=C)C(F)F, C=C[N]C(C=C)C(F)F + [H], 85.6
- 4-(trifluoromethyl)phenyl: C=CNC(C=C)c1ccc(C(F)(F)F)cc1, C=C[N]C(C=C)c1ccc(C(F)(F)F)cc1 + [H], 86.3
- phenyl: C=CNC(C=C)c1ccccc1, C=C[N]C(C=C)c1ccccc1 + [H], 86.5
- 2-thienyl: C=CNC(C=C)c1cccs1, C=C[N]C(C=C)c1cccs1 + [H], 86.7
- methylsulfonyl: C=CNC(C=C)S(C)(=O)=O, C=C[N]C(C=C)S(C)(=O)=O + [H], 87.7
- bromo: C=CNC(Br)C=C, C=C[N]C(Br)C=C + [H], 88.1

- aminomethyl: CCc1ccc(CN)[nH]1, CCc1c[c]c(CN)[nH]1 + [H], 119.1
- H: CCc1ccc[nH]1, CCc1c[c]c[nH]1 + [H], 119.1
- hydroxymethyl: CCc1ccc(CO)[nH]1, CCc1c[c]c(CO)[nH]1 + [H], 119.2
- amino: CCc1ccc(N)[nH]1, CCc1c[c]c(N)[nH]1 + [H], 119.3
- ethynyl: C#Cc1ccc(CC)[nH]1, C#Cc1[c]cc(CC)[nH]1 + [H], 119.9
- carboxy: CCc1ccc(C(=O)O)[nH]1, CCc1c[c]c(C(=O)O)[nH]1 + [H], 120.1
- hydroxy: CCc1ccc(O)[nH]1, CCc1c[c]c(O)[nH]1 + [H], 120.1
- nitro: CCc1ccc([N+](=O)[O-])[nH]1, CCc1c[c]c([N+](=O)[O-])[nH]1 + [H], 121.4